# Calculated conformers (isolated molecules, atoms numbered as in the SMILES, hydrogens last, from a machine-learned potential, ±0.4 kJ/mol)

## CC(C)[C@@H]1CCN[C@@H](C=O)[C@@H]1NS(=O)(=O)[C@@H]1CC[C@@H]2COC[C@@H]2C1

| conformer | shape | energy above the lowest (kJ/mol) |
| --- | --- | --- |
| 1 | C1-C2-C4-C5 -79°; N7-C8-C9-O10 -12°; C8-C11-N12-S13 82°; C11-N12-S13-O14 -1°; N12-S13-C16-C17 -65°; C2 on C4 equatorial; C9 on C8 axial; N12 on C11 axial; S13 on C16 equatorial; C20 on C19 axial; C22 on C23 equatorial | 0.00 |
| 2 | C1-C2-C4-C5 -168°; N7-C8-C9-O10 157°; C8-C11-N12-S13 125°; C11-N12-S13-O14 164°; N12-S13-C16-C17 -172°; C2 on C4 equatorial; C9 on C8 axial; N12 on C11 axial; S13 on C16 equatorial; C20 on C19 axial; C22 on C23 equatorial | 5.23 |
| 3 | C1-C2-C4-C5 -85°; N7-C8-C9-O10 -15°; C8-C11-N12-S13 134°; C11-N12-S13-O14 152°; N12-S13-C16-C17 -175°; C2 on C4 equatorial; C9 on C8 axial; N12 on C11 axial; S13 on C16 equatorial; C20 on C19 axial; C22 on C23 equatorial | 6.02 |
| 4 | C1-C2-C4-C5 -49°; N7-C8-C9-O10 143°; C8-C11-N12-S13 69°; C11-N12-S13-O14 -121°; N12-S13-C16-C17 63° | 9.02 |
| 5 | C1-C2-C4-C5 -173°; N7-C8-C9-O10 -13°; C8-C11-N12-S13 95°; C11-N12-S13-O14 64°; N12-S13-C16-C17 61°; hydrogen bond N12-H···N7 2.27 Å | 12.89 |

## CC(C)[C@@H]1CCN[C@@H](C=O)[C@@H]1NS(=O)(=O)[C@@H]1CC[C@H]2COC[C@@H]2C1

| conformer | shape | energy above the lowest (kJ/mol) |
| --- | --- | --- |
| 1 | C1-C2-C4-C5 -60°; N7-C8-C9-O10 146°; C8-C11-N12-S13 103°; C11-N12-S13-O14 148°; N12-S13-C16-C17 -58°; C2 on C4 equatorial; C9 on C8 axial; N12 on C11 axial; S13 on C16 equatorial; C20 on C19 equatorial; C22 on C23 equatorial | 0.00 |
| 2 | C1-C2-C4-C5 -61°; N7-C8-C9-O10 4°; C8-C11-N12-S13 61°; C11-N12-S13-O14 -13°; N12-S13-C16-C17 -74°; C2 on C4 equatorial; C9 on C8 axial; N12 on C11 axial; S13 on C16 equatorial; C20 on C19 equatorial; C22 on C23 equatorial | 15.17 |
| 3 | C1-C2-C4-C5 32°; N7-C8-C9-O10 3°; C8-C11-N12-S13 75°; C11-N12-S13-O14 138°; N12-S13-C16-C17 -61°; C2 on C4 equatorial; C9 on C8 axial; N12 on C11 axial; S13 on C16 equatorial; C20 on C19 equatorial; C22 on C23 equatorial | 17.09 |
| 4 | C1-C2-C4-C5 34°; N7-C8-C9-O10 143°; C8-C11-N12-S13 48°; C11-N12-S13-O14 56°; N12-S13-C16-C17 63°; C2 on C4 equatorial; C9 on C8 axial; N12 on C11 axial; S13 on C16 equatorial; C20 on C19 equatorial; C22 on C23 equatorial | 21.21 |
| 5 | C1-C2-C4-C5 -60°; N7-C8-C9-O10 28°; C8-C11-N12-S13 148°; C11-N12-S13-O14 154°; N12-S13-C16-C17 -65°; hydrogen bond N7-H···O10 2.21 Å | 22.49 |

## CC(C)[C@@H]1CCN[C@@H](C=O)[C@@H]1NS(=O)(=O)[C@@H]1CC[C@H]2COC[C@H]2C1

| conformer | shape | energy above the lowest (kJ/mol) |
| --- | --- | --- |
| 1 | C1-C2-C4-C5 62°; N7-C8-C9-O10 -122°; C8-C11-N12-S13 158°; C11-N12-S13-O14 -11°; N12-S13-C16-C17 -174°; C2 on C4 axial; C9 on C8 equatorial; N12 on C11 equatorial; S13 on C16 equatorial; C20 on C19 equatorial; C22 on C23 axial | 0.00 |
| 2 | C1-C2-C4-C5 -76°; N7-C8-C9-O10 -23°; C8-C11-N12-S13 118°; C11-N12-S13-O14 -179°; N12-S13-C16-C17 -171°; C2 on C4 axial; C9 on C8 equatorial; N12 on C11 equatorial; S13 on C16 equatorial; C20 on C19 equatorial; C22 on C23 axial | 0.41 |
| 3 | C1-C2-C4-C5 -174°; N7-C8-C9-O10 17°; C8-C11-N12-S13 82°; C11-N12-S13-O14 -17°; N12-S13-C16-C17 -170° | 1.08 |
| 4 | C1-C2-C4-C5 -80°; N7-C8-C9-O10 -4°; C8-C11-N12-S13 94°; C11-N12-S13-O14 -18°; N12-S13-C16-C17 -172° | 7.40 |
| 5 | C1-C2-C4-C5 -66°; N7-C8-C9-O10 -4°; C8-C11-N12-S13 103°; C11-N12-S13-O14 -144°; N12-S13-C16-C17 58° | 12.05 |

## CC(C)[C@@H]1CCN[C@@H](C=O)[C@H]1NS(=O)(=O)[C@@H]1CC[C@H]2COC[C@@H]2C1

| conformer | shape | energy above the lowest (kJ/mol) |
| --- | --- | --- |
| 1 | C1-C2-C4-C5 -69°; N7-C8-C9-O10 161°; C8-C11-N12-S13 -146°; C11-N12-S13-O14 -22°; N12-S13-C16-C17 -172°; C2 on C4 axial; C9 on C8 equatorial; N12 on C11 axial; S13 on C16 equatorial; C20 on C19 equatorial; C22 on C23 equatorial | 0.00 |
| 2 | C1-C2-C4-C5 73°; N7-C8-C9-O10 139°; C8-C11-N12-S13 -116°; C11-N12-S13-O14 -8°; N12-S13-C16-C17 54°; C2 on C4 equatorial; C9 on C8 axial; N12 on C11 equatorial; S13 on C16 equatorial; C20 on C19 equatorial; C22 on C23 equatorial; hydrogen bond N12-H···O10 2.28 Å | 7.19 |
| 3 | C1-C2-C4-C5 -50°; N7-C8-C9-O10 136°; C8-C11-N12-S13 172°; C11-N12-S13-O14 -53°; N12-S13-C16-C17 51°; C2 on C4 axial; C9 on C8 equatorial; N12 on C11 axial; S13 on C16 equatorial; C20 on C19 equatorial; C22 on C23 equatorial; hydrogen bond N12-H···O10 2.21 Å | 11.10 |
| 4 | C1-C2-C4-C5 63°; N7-C8-C9-O10 140°; C8-C11-N12-S13 -80°; C11-N12-S13-O14 -34°; N12-S13-C16-C17 -172°; hydrogen bond N12-H···O10 2.07 Å | 16.11 |
| 5 | C1-C2-C4-C5 58°; N7-C8-C9-O10 -16°; C8-C11-N12-S13 -163°; C11-N12-S13-O14 -143°; N12-S13-C16-C17 -175° | 17.91 |

## CN(C/C=N/O)[C@@]1(OC[C@@H](CN)S(N)(=O)=O)CON(P(C)C)C1

| conformer | shape | energy above the lowest (kJ/mol) |
| --- | --- | --- |
| 1 | C1-N2-C3-C4 -76°; N2-C3-C4-N5 120°; C4-N5-O6-H30 -180°; C1-N2-C7-O8 171°; N2-C7-O8-C9 -53°; hydrogen bond N12-H···O15 2.25 Å | 0.00 |
| 2 | C1-N2-C3-C4 -76°; N2-C3-C4-N5 118°; C4-N5-O6-H30 -180°; C1-N2-C7-O8 173°; N2-C7-O8-C9 -51° | 14.36 |
| 3 | C1-N2-C3-C4 80°; N2-C3-C4-N5 3°; C4-N5-O6-H30 -179°; C1-N2-C7-O8 -57°; N2-C7-O8-C9 -58°; hydrogen bond N14-H···N12 2.26 Å | 18.41 |
| 4 | C1-N2-C3-C4 -79°; N2-C3-C4-N5 120°; C4-N5-O6-H30 180°; C1-N2-C7-O8 57°; N2-C7-O8-C9 -177°; hydrogen bond N12-H···O16 2.29 Å | 23.76 |
| 5 | C1-N2-C3-C4 -76°; N2-C3-C4-N5 122°; C4-N5-O6-H30 179°; C1-N2-C7-O8 -177°; N2-C7-O8-C9 -179°; hydrogen bond N12-H···O15 2.26 Å | 39.12 |

## CN(C/C=N/O)[C@@]1(OC[C@H](CN)S(N)(=O)=O)CON(P(C)C)C1

| conformer | shape | energy above the lowest (kJ/mol) |
| --- | --- | --- |
| 1 | C1-N2-C3-C4 68°; N2-C3-C4-N5 -94°; C4-N5-O6-H30 178°; C1-N2-C7-O8 -62°; N2-C7-O8-C9 174° | 0.00 |
| 2 | C1-N2-C3-C4 151°; N2-C3-C4-N5 127°; C4-N5-O6-H30 180°; C1-N2-C7-O8 62°; N2-C7-O8-C9 -180° | 3.39 |
| 3 | C1-N2-C3-C4 -68°; N2-C3-C4-N5 103°; C4-N5-O6-H30 -179°; C1-N2-C7-O8 57°; N2-C7-O8-C9 173° | 4.62 |
| 4 | C1-N2-C3-C4 78°; N2-C3-C4-N5 -121°; C4-N5-O6-H30 -180°; C1-N2-C7-O8 69°; N2-C7-O8-C9 -176° | 7.76 |
| 5 | C1-N2-C3-C4 100°; N2-C3-C4-N5 123°; C4-N5-O6-H30 179°; C1-N2-C7-O8 53°; N2-C7-O8-C9 64°; hydrogen bond N12-H···O18 2.27 Å | 12.45 |